A molecule relaxed and distorted: calculated positions (Å); atoms in the order of the SMILES, hydrogens last

# C[C@H](CC[N+](=O)[O-])OS(C)(=O)=O

0.32 eV higher:
atom x y z
C1 1.32 -0.80 1.99
C2 0.67 -0.81 0.65
C3 1.63 -0.68 -0.52
C4 0.92 -0.53 -1.88
N5 0.43 0.90 -2.07
O6 1.26 1.79 -1.83
O7 -0.65 1.09 -2.54
O8 -0.22 0.34 0.54
S9 -1.77 0.05 0.81
C10 -2.43 1.56 0.29
O11 -2.15 -1.02 -0.12
O12 -2.04 -0.16 2.20
H13 0.61 -0.86 2.76
H14 2.01 -1.63 2.08
H15 1.89 0.17 2.14
H16 0.05 -1.71 0.50
H17 2.30 0.17 -0.35
H18 2.23 -1.55 -0.57
H19 -0.05 -1.11 -1.97
H20 1.60 -0.72 -2.69
H21 -2.16 1.69 -0.78
H22 -3.49 1.53 0.41
H23 -2.02 2.38 0.91

Relaxed:
atom x y z
C1 1.34 -0.78 1.99
C2 0.66 -0.80 0.64
C3 1.62 -0.68 -0.52
C4 0.91 -0.51 -1.85
N5 0.47 0.90 -2.07
O6 1.26 1.79 -1.81
O7 -0.65 1.07 -2.54
O8 -0.25 0.33 0.54
S9 -1.78 0.02 0.79
C10 -2.42 1.57 0.28
O11 -2.19 -1.01 -0.11
O12 -2.00 -0.16 2.19
H13 0.60 -0.86 2.78
H14 2.03 -1.62 2.07
H15 1.89 0.15 2.11
H16 0.06 -1.71 0.52
H17 2.30 0.16 -0.37
H18 2.23 -1.59 -0.56
H19 0.02 -1.12 -1.94
H20 1.58 -0.72 -2.69
H21 -2.17 1.71 -0.77
H22 -3.50 1.51 0.42
H23 -2.00 2.34 0.91